## Calculated acidities (isolated molecules, 298.15 K, from a machine-learned potential, ±0.6 kcal/mol)

### CC(C)C1CC(F)C(=O)O1

ion formed: atom | deprotonation enthalpy (kcal/mol)
CC(C)C1C[C-](F)C(=O)O1: C | 367.2

### CC(=O)Oc1cccc(S(=O)(=O)NCN(C)C)c1

CC(=O)Oc1cccc(S(=O)(=O)[N-]CN(C)C)c1: N | 339.7
[CH2-]C(=O)Oc1cccc(S(=O)(=O)NCN(C)C)c1: C | 350.7

### NC(=O)c1csc(N)n1

[NH-]c1nc(C(N)=O)cs1: N | 345.2
[NH-]C(=O)c1csc(N)n1: N | 361.9

### CC(C)c1cccc(S(=O)(=O)NCC=O)c1

CC(C)c1cccc(S(=O)(=O)[N-]CC=O)c1: N | 336.5
CC(C)c1cccc(S(=O)(=O)N[CH-]C=O)c1: C | 338.2

### OCn1cc(C(=NO)C(F)(F)F)cn1

[O-]N=C(c1cnn(CO)c1)C(F)(F)F: O | 338.4
[O-]Cn1cc(C(=NO)C(F)(F)F)cn1: O | 348.2